# Calculated tautomeric equilibria (gas phase, 298.15 K, machine-learned potential, ±0.02 eV)

| tautomer A | tautomer B | ΔH (A to B) (eV) | ΔG (A to B) (eV) |
| --- | --- | --- | --- |
| CN(CS(C)(=O)=O)C(O)=CCN | CN(CS(C)(=O)=O)C(=O)CCN | -0.816 | -0.860 |